# Enthalpies of isomers (computed, gas phase, 298.15 K, ±0.2 kcal/mol)

## C9H11N5O

| isomer | relative enthalpy (kcal/mol) |
| --- | --- |
| N#C[C@H]1CC[C@H](COc2ccnnn2)N1 | 0.2 |
| N#C[C@H]1CC[C@@H](COc2ccnnn2)N1 | 0.0 |

## C7H11BrO

| isomer | relative enthalpy (kcal/mol) |
| --- | --- |
| CCC/C=C\C(=O)CBr | 1.8 |
| CCC/C=C/C(=O)CBr | 0.0 |